## Tautomeric equilibria, computed (gas phase, 298.15 K, ±1.5 kJ/mol)

| tautomer A | tautomer B | ΔH (A to B) (kJ/mol) | ΔG (A to B) (kJ/mol) |
| --- | --- | --- | --- |
| N#CC1=CCC(=N)O1 | N#Cc1ccc(N)o1 | -31 | -31 |